Computed positions (Å), relaxed molecules. Atoms in no particular order

atom x y z
H1 -1.570 -0.904 -1.903
H2 2.056 1.665 1.891
H3 -3.536 -1.658 -0.660
H4 -3.691 -1.072 1.675
H5 -2.155 -0.540 1.656
N6 -2.792 -1.202 1.232
H7 3.361 0.096 -0.464
H8 -3.278 0.075 -0.427
H9 0.949 1.968 -0.320
C10 -2.880 -0.921 -0.196
O11 -0.698 -0.027 -0.251
H12 -1.087 -2.023 -0.603
H13 1.071 -1.060 -0.490
H14 0.487 0.853 1.855
C15 1.488 0.856 1.431
H16 1.972 -0.087 1.693
C17 0.629 -0.082 -0.727
H18 3.439 1.840 -0.244
C19 -1.512 -1.035 -0.817
H20 0.635 0.029 -1.819
H21 2.824 1.171 -1.755
C22 2.846 1.034 -0.674
C23 1.444 1.021 -0.082

SMILES: CC(C)COCCN

atom x y z
C1 1.622 0.786 0.939
H2 1.986 1.340 1.799
C3 -1.914 -1.066 -1.355
F4 -2.692 0.003 -1.315
H5 2.465 0.317 0.423
N6 -0.053 0.860 -0.676
N7 0.862 1.673 0.035
O8 -1.125 -1.177 -0.249
C9 0.575 -0.272 1.281
F10 -1.206 -1.032 -2.474
F11 -2.680 -2.143 -1.374
H12 0.982 -1.262 1.463
H13 -0.046 0.018 2.130
C14 -0.224 -0.186 0.020
H15 1.446 2.138 -0.647

SMILES: FC(F)(F)OC1=NNCC1

atom x y z
H1 -1.769 1.411 -0.071
H2 0.546 -1.685 1.506
H3 2.270 -0.138 -0.575
C4 -0.262 1.794 1.438
H5 -1.192 -1.871 1.242
C6 0.775 1.090 2.222
H7 1.072 2.083 -0.025
C8 -1.442 -0.898 -1.878
H9 0.520 0.863 3.270
H10 1.774 -1.286 -1.823
H11 -1.465 -0.122 -2.644
H12 1.529 0.440 -2.075
Si13 -0.182 -0.503 -0.558
H14 -1.208 -1.844 -2.369
C15 -0.736 1.159 0.154
C16 1.509 -0.352 -1.324
H17 -0.048 -2.815 0.292
C18 -0.220 -1.838 0.747
N19 0.110 2.368 0.151
H20 -0.980 2.362 2.016
H21 -2.445 -0.982 -1.457
O22 1.848 0.764 1.763

SMILES: C[Si](C)(C)[C@@H]1N[C@@H]1C=O

atom x y z
C1 -1.785 -0.001 -0.466
H2 -5.000 -0.247 0.440
C3 2.182 1.527 -0.350
H4 0.726 -2.384 -0.567
C5 -4.037 0.121 0.122
C6 2.063 0.022 -0.132
C7 -3.790 1.432 -0.163
H8 -2.871 -1.766 0.108
S9 -2.161 1.674 -0.635
H10 0.340 0.103 1.229
H11 -4.474 2.262 -0.122
H12 -0.544 -2.158 0.722
H13 2.903 0.016 1.858
C14 -2.887 -0.699 -0.055
H15 4.097 -0.230 0.584
H16 1.469 1.873 -1.097
H17 2.260 -0.483 -1.082
H18 3.185 1.798 -0.680
H19 1.979 2.060 0.580
H20 -0.087 -0.383 -1.769
H21 3.003 -1.544 1.039
C22 0.663 -0.340 0.293
C23 0.104 -1.699 -0.009
C24 -0.419 -0.489 -0.743
C25 3.079 -0.466 0.894

SMILES: CC(C)[C@@H]1C[C@H]1c1cccs1